Calculated tautomers (isolated molecules, 298.15 K, machine-learned potential, ±0.4 kcal/mol):

{"tautomer_a": "CCC1=NC(=S)CS1", "tautomer_b": "CCc1nc(S)cs1", "delta_h_a_to_b_kcal_per_mol": -7.9, "delta_g_a_to_b_kcal_per_mol": -8.5, "b_at_equilibrium": ">99"}
{"tautomer_a": "CC=C1NC(=S)CS1", "tautomer_b": "CCc1nc(S)cs1", "delta_h_a_to_b_kcal_per_mol": -7.2, "delta_g_a_to_b_kcal_per_mol": -7.4, "b_at_equilibrium": ">99"}
{"tautomer_a": "CC=C1NC(S)=CS1", "tautomer_b": "CCc1nc(S)cs1", "delta_h_a_to_b_kcal_per_mol": -21.1, "delta_g_a_to_b_kcal_per_mol": -20.9, "b_at_equilibrium": ">99"}
{"tautomer_a": "CC=C1N=C(S)CS1", "tautomer_b": "CCc1nc(S)cs1", "delta_h_a_to_b_kcal_per_mol": -12.0, "delta_g_a_to_b_kcal_per_mol": -12.0, "b_at_equilibrium": ">99"}